Calculated reaction thermochemistry (isolated molecules, 298.15 K, machine-learned potential, ±3 kJ/mol)

reaction: ΔH (kJ/mol)
CC1CC2OCCC2S1 + ClCl (chlorine) -> CC1(Cl)CC2OCCC2S1 + Cl (hydrogen chloride): -124.5
CC(=O)C=C(O)CF + ClCl (chlorine) -> CC(=O)C=C(O)C(F)Cl + Cl (hydrogen chloride): -115.5
Cc1ccc(C)cc1 + ClCl (chlorine) -> Cc1ccc(C)c(Cl)c1 + Cl (hydrogen chloride): -128.0
C#CCCC=C=CC + ClCl (chlorine) -> C#CCCC=C=CCCl + Cl (hydrogen chloride): -115.7